Computed positions (Å), molecules relaxed and distorted. Atoms in the order of the SMILES, hydrogens last

CC(=O)CC[C@](O)(C#N)c1ccc(N)cc1:

595 meV higher:
C1: at (0.674, -3.902, -1.193)
C2: at (1.228, -2.551, -1.274)
O3: at (1.781, -2.181, -2.316)
C4: at (1.132, -1.657, -0.075)
C5: at (1.930, -0.367, -0.149)
C6: at (1.166, 0.795, -0.832)
O7: at (0.752, 0.393, -2.139)
C8: at (2.075, 1.935, -0.928)
N9: at (2.842, 2.803, -0.969)
C10: at (-0.073, 1.190, -0.065)
C11: at (-1.338, 0.845, -0.477)
C12: at (-2.498, 1.193, 0.320)
C13: at (-2.371, 1.755, 1.531)
N14: at (-3.445, 2.079, 2.355)
C15: at (-1.037, 2.144, 1.992)
C16: at (0.114, 1.824, 1.159)
H17: at (-0.403, -3.868, -0.893)
H18: at (0.751, -4.454, -2.129)
H19: at (1.237, -4.457, -0.407)
H20: at (0.081, -1.465, 0.069)
H21: at (1.488, -2.257, 0.781)
H22: at (2.148, -0.030, 0.861)
H23: at (2.839, -0.526, -0.661)
H24: at (1.312, -0.332, -2.472)
H25: at (-1.496, 0.428, -1.417)
H26: at (-3.447, 0.901, -0.046)
H27: at (-4.290, 2.127, 1.837)
H28: at (-3.338, 2.830, 3.020)
H29: at (-0.914, 2.643, 2.933)
H30: at (1.064, 2.082, 1.544)

Relaxed:
C1: at (0.675, -3.925, -1.175)
C2: at (1.248, -2.540, -1.292)
O3: at (1.773, -2.155, -2.319)
C4: at (1.135, -1.662, -0.066)
C5: at (1.919, -0.361, -0.148)
C6: at (1.144, 0.774, -0.845)
O7: at (0.734, 0.406, -2.138)
C8: at (2.069, 1.938, -0.930)
N9: at (2.818, 2.819, -0.968)
C10: at (-0.078, 1.174, -0.033)
C11: at (-1.359, 0.861, -0.472)
C12: at (-2.469, 1.172, 0.304)
C13: at (-2.321, 1.808, 1.537)
N14: at (-3.428, 2.068, 2.344)
C15: at (-1.033, 2.130, 1.972)
C16: at (0.070, 1.818, 1.194)
H17: at (-0.372, -3.864, -0.878)
H18: at (0.764, -4.446, -2.122)
H19: at (1.198, -4.477, -0.394)
H20: at (0.072, -1.471, 0.108)
H21: at (1.467, -2.255, 0.790)
H22: at (2.174, -0.019, 0.853)
H23: at (2.855, -0.523, -0.686)
H24: at (1.321, -0.297, -2.450)
H25: at (-1.485, 0.382, -1.431)
H26: at (-3.460, 0.921, -0.052)
H27: at (-4.295, 2.161, 1.841)
H28: at (-3.300, 2.828, 2.992)
H29: at (-0.898, 2.631, 2.922)
H30: at (1.057, 2.099, 1.543)

C=C[C@H](OC(=O)CCCO)C(N)=O:

5462 meV higher:
C1: at (1.402, -2.042, 2.310)
C2: at (0.194, -1.701, 2.260)
C3: at (-0.606, -1.069, 1.091)
O4: at (0.218, -0.816, 0.090)
C5: at (-0.343, -0.707, -1.069)
O6: at (-1.497, -0.902, -1.280)
C7: at (0.844, -0.186, -2.041)
C8: at (0.666, 1.220, -2.437)
C9: at (0.915, 2.093, -1.159)
O10: at (-0.329, 2.052, -0.276)
C11: at (-1.377, 0.074, 1.375)
N12: at (-2.682, 0.251, 0.908)
O13: at (-0.779, 0.919, 2.263)
H14: at (1.876, -2.574, 3.060)
H15: at (1.991, -1.847, 1.376)
H16: at (-0.535, -2.009, 3.211)
H17: at (-1.436, -1.995, 0.766)
H18: at (1.917, -0.546, -1.683)
H19: at (0.594, -0.874, -3.133)
H20: at (1.512, 1.522, -3.017)
H21: at (-0.185, 1.534, -2.833)
H22: at (1.866, 1.659, -0.503)
H23: at (1.209, 3.000, -1.335)
H24: at (-0.170, 2.073, 0.611)
H25: at (-2.969, -0.263, 0.282)
H26: at (-3.110, 1.154, 1.149)

Relaxed:
C1: at (1.446, -2.041, 2.281)
C2: at (0.141, -1.794, 2.275)
C3: at (-0.616, -1.203, 1.132)
O4: at (0.302, -0.870, 0.085)
C5: at (-0.235, -0.706, -1.141)
O6: at (-1.396, -0.911, -1.395)
C7: at (0.803, -0.252, -2.130)
C8: at (0.755, 1.262, -2.368)
C9: at (0.926, 2.083, -1.105)
O10: at (-0.293, 2.022, -0.378)
C11: at (-1.336, 0.088, 1.556)
N12: at (-2.591, 0.214, 1.070)
O13: at (-0.796, 0.909, 2.276)
H14: at (1.918, -2.479, 3.147)
H15: at (2.065, -1.810, 1.428)
H16: at (-0.466, -2.019, 3.144)
H17: at (-1.342, -1.919, 0.745)
H18: at (1.788, -0.537, -1.763)
H19: at (0.608, -0.774, -3.064)
H20: at (1.545, 1.517, -3.076)
H21: at (-0.197, 1.533, -2.824)
H22: at (1.753, 1.692, -0.505)
H23: at (1.155, 3.118, -1.365)
H24: at (-0.113, 2.051, 0.566)
H25: at (-2.808, -0.296, 0.228)
H26: at (-3.014, 1.121, 1.179)

CS/C=N/OC(=O)CC1CC1:

Relaxed:
C1: at (-3.122, -0.528, 3.553)
S2: at (-2.074, -1.967, 3.805)
C3: at (-0.882, -1.694, 2.584)
N4: at (-0.929, -0.673, 1.818)
O5: at (0.182, -0.739, 0.933)
C6: at (0.232, 0.330, 0.078)
O7: at (-0.565, 1.216, 0.044)
C8: at (1.468, 0.199, -0.778)
C9: at (1.448, 1.139, -1.948)
C10: at (0.754, 0.715, -3.207)
C11: at (2.257, 0.797, -3.165)
H12: at (-2.546, 0.383, 3.693)
H13: at (-3.543, -0.541, 2.553)
H14: at (-3.909, -0.597, 4.299)
H15: at (-0.099, -2.443, 2.515)
H16: at (1.554, -0.837, -1.112)
H17: at (2.329, 0.386, -0.133)
H18: at (1.370, 2.185, -1.691)
H19: at (0.307, -0.268, -3.221)
H20: at (0.219, 1.464, -3.766)
H21: at (2.810, -0.131, -3.154)
H22: at (2.735, 1.603, -3.699)

1055 meV higher:
C1: at (-3.136, -0.516, 3.513)
S2: at (-2.050, -1.979, 3.816)
C3: at (-0.931, -1.740, 2.566)
N4: at (-0.919, -0.624, 1.824)
O5: at (0.285, -0.674, 0.924)
C6: at (0.236, 0.335, -0.009)
O7: at (-0.560, 1.181, 0.069)
C8: at (1.507, 0.204, -0.837)
C9: at (1.449, 1.068, -1.984)
C10: at (0.794, 0.675, -3.189)
C11: at (2.210, 0.823, -3.192)
H12: at (-2.505, 0.357, 3.679)
H13: at (-3.512, -0.538, 2.541)
H14: at (-3.848, -0.626, 4.323)
H15: at (-0.085, -2.465, 2.435)
H16: at (1.518, -0.832, -1.120)
H17: at (2.282, 0.456, -0.104)
H18: at (1.390, 2.194, -1.797)
H19: at (0.315, -0.292, -3.252)
H20: at (0.294, 1.502, -3.699)
H21: at (2.801, -0.138, -3.148)
H22: at (2.760, 1.627, -3.688)